## Heats of reaction (computed, gas phase, 298.15 K, ±2 to 5 kJ/mol)

{"reaction": "C=CC1CCN(Cl)CC1 + BrBr ⇌ ClN1CCC(C(Br)CBr)CC1", "delta_h_kj_per_mol": -118, "gibbs_energy_of_reaction_kj_per_mol": -69}
{"reaction": "C=CC1CCN(Cl)CC1 + ClCl ⇌ C=CC1(Cl)CCN(Cl)CC1 + Cl", "delta_h_kj_per_mol": -131, "gibbs_energy_of_reaction_kj_per_mol": -126}
{"reaction": "CCCC(=O)OC(C)CC=O + C ⇌ CC=O + CCCC(=O)OC(C)C", "delta_h_kj_per_mol": 6, "gibbs_energy_of_reaction_kj_per_mol": -5}
{"reaction": "CCCC(=O)OC(C)CC=O + CO ⇌ CCCC(=O)OC(C)CC(O)OC", "delta_h_kj_per_mol": -57, "gibbs_energy_of_reaction_kj_per_mol": 1}
{"reaction": "c1cc2c(cn1)NCC2 + ClCl ⇌ Clc1nccc2c1NCC2 + Cl", "delta_h_kj_per_mol": -136, "gibbs_energy_of_reaction_kj_per_mol": -134}
{"reaction": "c1cc2c(cn1)NCC2 + ClCl ⇌ Clc1cncc2c1CCN2 + Cl", "delta_h_kj_per_mol": -124, "gibbs_energy_of_reaction_kj_per_mol": -123}
{"reaction": "O=C=C(CC(=O)O)C(=O)O ⇌ CC(=C=O)C(=O)O + O=C=O", "delta_h_kj_per_mol": -35, "gibbs_energy_of_reaction_kj_per_mol": -81}
{"reaction": "O=C=C(CC(=O)O)C(=O)O + ClCl ⇌ O=C=C(C(=O)O)C(Cl)C(=O)O + Cl", "delta_h_kj_per_mol": -98, "gibbs_energy_of_reaction_kj_per_mol": -95}
{"reaction": "COC(=O)C1=NOCC1 + O ⇌ CO + O=C(O)C1=NOCC1", "delta_h_kj_per_mol": 18, "gibbs_energy_of_reaction_kj_per_mol": 14}
{"reaction": "COC(=O)C1=NOCC1 + ClCl ⇌ O=C(OCCl)C1=NOCC1 + Cl", "delta_h_kj_per_mol": -116, "gibbs_energy_of_reaction_kj_per_mol": -113}
{"reaction": "N#Cc1ccc(C(F)(F)F)o1 + ClCl ⇌ N#Cc1oc(C(F)(F)F)cc1Cl + Cl", "delta_h_kj_per_mol": -101, "gibbs_energy_of_reaction_kj_per_mol": -99}
{"reaction": "N#Cc1ccc(C(F)(F)F)o1 + O ⇌ NC(=O)c1ccc(C(F)(F)F)o1", "delta_h_kj_per_mol": -98, "gibbs_energy_of_reaction_kj_per_mol": -52}
{"reaction": "NC(=O)C1SC(O)CCOC1(N)S(=O)(=O)c1nnc(Br)[nH]1 + ClCl ⇌ NC(=O)C1SC(O)(Cl)CCOC1(N)S(=O)(=O)c1nnc(Br)[nH]1 + Cl", "delta_h_kj_per_mol": -133, "gibbs_energy_of_reaction_kj_per_mol": -125}
{"reaction": "NC(=O)C1SC(O)CCOC1(N)S(=O)(=O)c1nnc(Br)[nH]1 ⇌ NC(=O)C1SC=CCOC1(N)S(=O)(=O)c1nnc(Br)[nH]1 + O", "delta_h_kj_per_mol": 50, "gibbs_energy_of_reaction_kj_per_mol": 1}
{"reaction": "CC(=O)Cc1cccc(OO)c1 + O ⇌ CC(O)(O)Cc1cccc(OO)c1", "delta_h_kj_per_mol": -28, "gibbs_energy_of_reaction_kj_per_mol": 23}
{"reaction": "CC(=O)Cc1cccc(OO)c1 + C#N ⇌ CC(O)(C#N)Cc1cccc(OO)c1", "delta_h_kj_per_mol": -51, "gibbs_energy_of_reaction_kj_per_mol": -1}
{"reaction": "O=[N+]([O-])c1ccc(C2C=CCC=C2)cc1 + Cl ⇌ O=[N+]([O-])c1ccc(C2C=CCC(Cl)C2)cc1", "delta_h_kj_per_mol": -60, "gibbs_energy_of_reaction_kj_per_mol": -13}
{"reaction": "O=[N+]([O-])c1ccc(C2C=CCC=C2)cc1 + O ⇌ O=[N+]([O-])c1ccc(C2C=CCC(O)C2)cc1", "delta_h_kj_per_mol": -38, "gibbs_energy_of_reaction_kj_per_mol": 11}
{"reaction": "CC(=O)C(C)CC#N + CN ⇌ CN=C(C)C(C)CC#N + O", "delta_h_kj_per_mol": -7, "gibbs_energy_of_reaction_kj_per_mol": -1}
{"reaction": "CC(=O)C(C)CC#N + C ⇌ C#N + CCC(C)C(C)=O", "delta_h_kj_per_mol": 42, "gibbs_energy_of_reaction_kj_per_mol": 42}
{"reaction": "CC(CO)C1CCSC1NC(=O)N(c1cnno1)C(C)C + O[N+](=O)[O-] ⇌ CC(CO)C1CCSC1NC(=O)N(c1onnc1[N+](=O)[O-])C(C)C + O", "delta_h_kj_per_mol": -88, "gibbs_energy_of_reaction_kj_per_mol": -80}
{"reaction": "CC(CO)C1CCSC1NC(=O)N(c1cnno1)C(C)C ⇌ CC(C=O)C1CCSC1NC(=O)N(c1cnno1)C(C)C + [H][H]", "delta_h_kj_per_mol": 75, "gibbs_energy_of_reaction_kj_per_mol": 37}
{"reaction": "CC#CCc1cccc(C(F)(F)F)c1 + ClCl ⇌ CC#CCc1cc(Cl)cc(C(F)(F)F)c1 + Cl", "delta_h_kj_per_mol": -120, "gibbs_energy_of_reaction_kj_per_mol": -117}
{"reaction": "CC#CCc1cccc(C(F)(F)F)c1 + ClCl ⇌ CC#CC(Cl)c1cccc(C(F)(F)F)c1 + Cl", "delta_h_kj_per_mol": -113, "gibbs_energy_of_reaction_kj_per_mol": -110}